## Reaction enthalpies from bond strengths (computed, gas phase, 298.15 K, bond dissociation enthalpies in kcal/mol, ±0.5 kcal/mol)

CCC(C)(C)C + chloromethane (CCl) → CCC(C)(C)CC + hydrogen chloride (Cl); broken C-H in CCC(C)(C)C 102.5, C-Cl in chloromethane (CCl) 83.6; formed C-C in CCC(C)(C)CC 89.5, H-Cl in hydrogen chloride (Cl) 103.0; ΔH 186.1 - 192.5 = -6.4 kcal/mol